Electron affinities of radicals (calculated, isolated molecules, 298.15 K, ±2 kJ/mol):

radical	anion	electron affinity (kJ/mol)
[CH2]C(=O)C1CCC([N+](=O)[O-])C1	[CH2-]C(=O)C1CCC([N+](=O)[O-])C1	226
CC(=O)[C]1CCC([N+](=O)[O-])C1	CC(=O)[C-]1CCC([N+](=O)[O-])C1	186